# Reaction enthalpies from bond strengths (computed, gas phase, 298.15 K, bond dissociation enthalpies in kcal/mol, ±0.5 kcal/mol)

Brc1nc[nH]n1 + Cl (hydrogen chloride) -> Clc1nc[nH]n1 + Br (hydrogen bromide)
Broken: C-Br in Brc1nc[nH]n1 84.8, Cl-H in Cl (hydrogen chloride) 103.0
Formed: C-Cl in Clc1nc[nH]n1 100.2, Br-H in Br (hydrogen bromide) 87.2
ΔH = 187.8 - 187.4 = 0.4 kcal/mol

CCC1CCC(=O)C(C(C)C)C1 + N (ammonia) -> CC(C)C1CC(CN)CCC1=O + C (methane)
Broken: C-C in CCC1CCC(=O)C(C(C)C)C1 89.5, N-H in N (ammonia) 107.2
Formed: C-N in CC(C)C1CC(CN)CCC1=O 85.9, C-H in C (methane) 104.7
ΔH = 196.7 - 190.6 = 6.1 kcal/mol